Acidities, calculated (isolated molecules, 298.15 K, machine-learned potential, ±0.5 kcal/mol)

CC(=O)CNC(=O)C(N)C#N:

ion formed: atom | deprotonation enthalpy (kcal/mol)
CC(=O)C[N-]C(=O)C(N)C#N: N | 337.1
CC(=O)CNC(=O)[C-](N)C#N: C | 339.0
CC(=O)[CH-]NC(=O)C(N)C#N: C | 345.8
[CH2-]C(=O)CNC(=O)C(N)C#N: C | 348.9
CC(=O)CNC(=O)C([NH-])C#N: N | 357.5

O=CCC(=O)c1cccs1:

O=C[CH-]C(=O)c1cccs1: C | 332.6